Enthalpies of isomers (calculated, gas phase, 298.15 K)

C12H12N2 (±0.6 kcal/mol):

isomer: enthalpy above the lowest of these (kcal/mol)
- C=Cc1cc(Cc2ccccc2)[nH]n1: 0.0
- C=Cc1cc(Cc2ccccc2)n[nH]1: 0.6

C16H20F2N4OS (±1 kcal/mol):

- CC[C@@](C)(CSc1c[nH]nn1)CC(=O)Nc1ccc(C(F)F)cc1: 0.0
- N#CN(N)[C@@H](Sc1ccccn1)[C@H]1CC[C@@]2(C(F)F)CCC[C@H]2O1: 31.4

C7H7NO2 (±0.2 kcal/mol):

- C#C[C@@H]1C(=O)N[C@@H]1[C@H]1CO1: 0.0
- C#C[C@@H]1C(=O)N[C@H]1[C@@H]1CO1: 0.2
- C#C[C@@H]1C(=O)N[C@@H]1[C@@H]1CO1: 0.4
- C#C[C@@H]1C(=O)N[C@H]1[C@H]1CO1: 0.4

C11H14N8O3S (±1 kcal/mol):

- O=C(O)[C@@](O)([C@H]1NCSC[C@H]1Nc1ncccn1)n1cnnn1: 0.0
- CCc1nc2c([C@@H](O)c3nc(CNO)ns3)n[nH]c2nc1NO: 61.8
- C[C@@H](c1cnc(S(C)(=O)=O)[nH]1)[C@@](C)(c1cn[nH]n1)c1nnon1: 65.6
- C#C[C@@]1([C@](C)(NS(=O)(=O)c2nc[nH]n2)c2nnno2)CCNC1: 97.9

C14H19O2P (±0.3 kcal/mol):

- COc1ccc([C@@H]2CC[C@H](P(C)C)C2=O)cc1: 0.0
- COc1ccc([C@@H]2CC[C@@H](P(C)C)C2=O)cc1: 0.8

C18H19ClO2 (±0.3 kcal/mol):

- OCC[C@@]1([C@H](Cl)c2ccccc2)COCc2ccccc21: 0.0
- OCC[C@@]1([C@@H](Cl)c2ccccc2)COCc2ccccc21: 1.2

C6H12O3 (±0.4 kcal/mol):

- CC(C)(C)COC(=O)O: 0.0
- CCCOC(=O)OCC: 11.7
- CC(=O)OC[C@@H](C)CO: 12.9
- COC(=O)OCC(C)C: 12.9
- CC(C)COCC(=O)O: 18.2
- CCCOCOC(C)=O: 21.7
- CCOCOCC(C)=O: 40.4
- COCOCCC(C)=O: 40.8
- COCC[C@@H](C=O)CO: 43.0
- C=C(C)COCOCO: 49.9
- C=CCOCOCCO: 58.2
- CCOCOC[C@@H]1CO1: 68.7

C9H17OP (±0.2 kcal/mol):

- CP(C)[C@@]12CCC[C@@H]1COC2: 0.0
- CP(C)[C@@]12CCC[C@H]1COC2: 14.7